Calculated bond lengths and angles (isolated molecules, atoms numbered as in the SMILES, hydrogens last):

**CC(C)(C)n1nc(F)nc1OCc1cnno1**

bond: length (Å)
C1-C2: 1.526
C2-C3: 1.520
C2-C4: 1.526
C2-N5: 1.481
N5:N6: 1.377
N6:C7: 1.304
C7-F8: 1.311
C7:N9: 1.346
N9:C10: 1.322
C10-O11: 1.335
O11-C12: 1.437
C12-C13: 1.485
C13:C14: 1.354
C14:N15: 1.376
N15:N16: 1.254
N16:O17: 1.429
C10:N5: 1.338
O17:C13: 1.337

angle: value (degrees)
C1-C2-C3: 110.0
C1-C2-C4: 111.2
C1-C2-N5: 108.5
C3-C2-C4: 110.1
C3-C2-N5: 108.3
C4-C2-N5: 108.6
C2-N5-N6: 122.3
C2-N5-C10: 129.6
N6-N5-C10: 108.0
N5-N6-C7: 101.3
N6-C7-F8: 121.2
N6-C7-N9: 118.0
F8-C7-N9: 120.8
C7-N9-C10: 100.3

**CC(C)(C)n1ncnc1B(O)OC#N**

bond: length (Å)
C1-C2: 1.525
C2-C3: 1.522
C2-C4: 1.525
C2-N5: 1.487
N5:N6: 1.345
N6:C7: 1.323
C7:N8: 1.345
N8:C9: 1.340
C9-B10: 1.556
B10-O11: 1.334
B10-O12: 1.396
O12-C13: 1.297
C13#N14: 1.158
C9:N5: 1.356

angle: value (degrees)
C1-C2-C3: 109.4
C1-C2-C4: 112.0
C1-C2-N5: 108.6
C3-C2-C4: 109.4
C3-C2-N5: 108.7
C4-C2-N5: 108.7
C2-N5-N6: 119.9
C2-N5-C9: 130.5
N6-N5-C9: 109.6
N5-N6-C7: 103.6
N6-C7-N8: 114.3
C7-N8-C9: 103.6
N8-C9-B10: 114.6
N8-C9-N5: 109.0

**CC(C)(C)n1nnc(Nc2ccc3ccoc3c2)n1**

bond: length (Å)
C1-C2: 1.519
C2-C3: 1.524
C2-C4: 1.524
C2-N5: 1.475
N5:N6: 1.309
N6:N7: 1.314
N7:C8: 1.354
C8-N9: 1.363
N9-C10: 1.394
C10:C11: 1.412
C11:C12: 1.380
C12:C13: 1.399
C13:C14: 1.440
C14:C15: 1.350
C15:O16: 1.372
O16:C17: 1.362
C17:C18: 1.387
C8:N19: 1.328
N19:N5: 1.338
C18:C10: 1.392
C17:C13: 1.394

angle: value (degrees)
C1-C2-C3: 111.0
C1-C2-C4: 111.0
C1-C2-N5: 108.5
C3-C2-C4: 110.9
C3-C2-N5: 107.7
C4-C2-N5: 107.6
C2-N5-N6: 124.6
C2-N5-N19: 121.4
N6-N5-N19: 114.0
N5-N6-N7: 106.9
N6-N7-C8: 105.4
N7-C8-N9: 120.0
N7-C8-N19: 112.9
N9-C8-N19: 127.1

**CC(C)(C)n1nnc2ccc(O)cc21**

bond: length (Å)
C1-C2: 1.527
C2-C3: 1.522
C2-C4: 1.526
C2-N5: 1.473
N5:N6: 1.361
N6:N7: 1.290
N7:C8: 1.372
C8:C9: 1.399
C9:C10: 1.376
C10:C11: 1.414
C11-O12: 1.365
C11:C13: 1.380
C13:C14: 1.402
C14:N5: 1.362
C14:C8: 1.399

angle: value (degrees)
C1-C2-C3: 109.5
C1-C2-C4: 111.2
C1-C2-N5: 108.7
C3-C2-C4: 109.6
C3-C2-N5: 109.1
C4-C2-N5: 108.6
C2-N5-N6: 121.0
C2-N5-C14: 129.5
N6-N5-C14: 109.6
N5-N6-N7: 109.7
N6-N7-C8: 108.0
N7-C8-C9: 130.2
N7-C8-C14: 108.8
C9-C8-C14: 121.0

**CC(C)(C)n1nnnc1/C=N\c1nnsn1**

bond: length (Å)
C1-C2: 1.520
C2-C3: 1.523
C2-C4: 1.525
C2-N5: 1.484
N5:N6: 1.347
N6:N7: 1.288
N7:N8: 1.352
N8:C9: 1.320
C9-C10: 1.478
C10=N11: 1.273
N11-C12: 1.394
C12:N13: 1.375
N13:N14: 1.294
N14:S15: 1.651
S15:N16: 1.614
C9:N5: 1.346
N16:C12: 1.315

angle: value (degrees)
C1-C2-C3: 110.1
C1-C2-C4: 110.5
C1-C2-N5: 109.7
C3-C2-C4: 111.3
C3-C2-N5: 107.8
C4-C2-N5: 107.3
C2-N5-N6: 118.5
C2-N5-C9: 133.5
N6-N5-C9: 107.0
N5-N6-N7: 107.4
N6-N7-N8: 110.8
N7-N8-C9: 105.6
N8-C9-C10: 121.6
N8-C9-N5: 109.1

**CC(C)(C)n1nnnc1F**

bond: length (Å)
C1-C2: 1.525
C2-C3: 1.525
C2-C4: 1.520
C2-N5: 1.480
N5:N6: 1.353
N6:N7: 1.291
N7:N8: 1.362
N8:C9: 1.298
C9-F10: 1.308
C9:N5: 1.337

angle: value (degrees)
C1-C2-C3: 111.3
C1-C2-C4: 110.4
C1-C2-N5: 108.2
C3-C2-C4: 110.4
C3-C2-N5: 108.2
C4-C2-N5: 108.2
C2-N5-N6: 123.8
C2-N5-C9: 130.5
N6-N5-C9: 105.7
N5-N6-N7: 107.0
N6-N7-N8: 111.4
N7-N8-C9: 103.8
N8-C9-F10: 125.6
N8-C9-N5: 112.0